Bonds broken and formed (calculated, isolated molecules, 298.15 K, bond dissociation enthalpies in kJ/mol, from a machine-learned potential, ±2 kJ/mol):

CCP + water (O) → methanol (CO) + methylphosphine (CP)
Broken: C-C in CCP 357.4, O-H in water (O) 496.4
Formed: C-O in methanol (CO) 384.1, C-H in methylphosphine (CP) 410.1
ΔH = 853.8 - 794.2 = 59.6 kJ/mol

C=NOC(=O)CN(C)C + hydrogen bromide (Br) → CN(C)CBr + C=NOC=O
Broken: C-C in C=NOC(=O)CN(C)C 340.9, Br-H in hydrogen bromide (Br) 364.7
Formed: C-Br in CN(C)CBr 289.7, C-H in C=NOC=O 412.6
ΔH = 705.6 - 702.3 = 3.3 kJ/mol

CSc1cnc(C=O)nc1 + chlorine (ClCl) → CSc1cnc(C=O)nc1Cl + hydrogen chloride (Cl)
Broken: C-H in CSc1cnc(C=O)nc1 441.9, Cl-Cl in chlorine (ClCl) 242.0
Formed: C-Cl in CSc1cnc(C=O)nc1Cl 373.1, H-Cl in hydrogen chloride (Cl) 431.1
ΔH = 683.9 - 804.2 = -120.3 kJ/mol

CCCC(=O)NCCl + hydrogen peroxide (OO) → O=C(CO)NCCl + ethanol (CCO)
Broken: C-C in CCCC(=O)NCCl 366.1, O-O in hydrogen peroxide (OO) 209.5
Formed: C-O in O=C(CO)NCCl 389.0, C-O in ethanol (CCO) 392.7
ΔH = 575.6 - 781.7 = -206.1 kJ/mol